Bond dissociation enthalpies, computed (isolated molecules, 298.15 K, some bonds left out, from a machine-learned potential, ±0.5 kcal/mol)

C=COC(=O)CC(C)=O:

bond: radicals formed | bond dissociation enthalpy (kcal/mol)
C-O: C=C[O] + CC(=O)C[C]=O | 75.7
C-C: [CH2]C(=O)OC=C + acetyl radical, C[C]=O | 77.4
C-C: C=COC(=O)C[C]=O + methyl radical, [CH3] | 85.5
C-C: C=CO[C]=O + [CH2]C(C)=O | 85.9
C-H: C=COC(=O)[CH]C(C)=O + hydrogen atom, [H] | 91.9
C-H: [CH2]C(=O)CC(=O)OC=C + hydrogen atom, [H] | 96.2
C-O: vinyl radical, [CH]=C + CC(=O)CC([O])=O | 101.3
C-H: C=[C]OC(=O)CC(C)=O + hydrogen atom, [H] | 113.3
C-H: [CH]=COC(=O)CC(C)=O + hydrogen atom, [H] | 114.4

C=CC(NC=CNC(C)=O)C(C)=O:

C-N: C=C[CH]C(C)=O + CC(=O)NC=C[NH] | 43.1
C-C: C=C[CH]NC=CNC(C)=O + acetyl radical, C[C]=O | 60.3
C-H: C=C[C](NC=CNC(C)=O)C(C)=O + hydrogen atom, [H] | 71.3
C-N: C=CC(NC=C[NH])C(C)=O + acetyl radical, C[C]=O | 73.2
C-C: vinyl radical, [CH]=C + CC(=O)[CH]NC=CNC(C)=O | 76.3
N-H: C=CC([N]C=CNC(C)=O)C(C)=O + hydrogen atom, [H] | 78.6
N-H: C=CC(NC=C[N]C(C)=O)C(C)=O + hydrogen atom, [H] | 82.1
C-C: C=CC([C]=O)NC=CNC(C)=O + methyl radical, [CH3] | 86.2
C-C: C=CC(NC=CN[C]=O)C(C)=O + methyl radical, [CH3] | 89.9
C-H: [CH2]C(=O)C(C=C)NC=CNC(C)=O + hydrogen atom, [H] | 95.5
C-H: [CH2]C(=O)NC=CNC(C=C)C(C)=O + hydrogen atom, [H] | 97.2
C-N: C=CC([NH])C(C)=O + [CH]=CNC(C)=O | 100.8
C-H: C=CC(N[C]=CNC(C)=O)C(C)=O + hydrogen atom, [H] | 106.6
C-N: [CH]=CNC(C=C)C(C)=O + CC([NH])=O | 109.2
C-H: C=[C]C(NC=CNC(C)=O)C(C)=O + hydrogen atom, [H] | 110.0
C-H: C=CC(NC=[C]NC(C)=O)C(C)=O + hydrogen atom, [H] | 110.0
C-H: [CH]=CC(NC=CNC(C)=O)C(C)=O + hydrogen atom, [H] | 111.6

CS(=O)(=O)CC(=O)C=CC1CO1:

C-S: C[S](=O)=O + [CH2]C(=O)C=CC1CO1 | 65.2
C-S: methyl radical, [CH3] + O=C(C=CC1CO1)C[S](=O)=O | 74.3
C-C: [CH2]S(C)(=O)=O + O=[C]C=CC1CO1 | 86.6
C-H: CS(=O)(=O)CC(=O)C=C[C]1CO1 + hydrogen atom, [H] | 87.7
C-H: CS(=O)(=O)[CH]C(=O)C=CC1CO1 + hydrogen atom, [H] | 99.9
C-C: CS(=O)(=O)C[C]=O + [CH]=CC1CO1 | 100.9
C-H: CS(=O)(=O)CC(=O)C=CC1[CH]O1 + hydrogen atom, [H] | 103.7
C-H: [CH2]S(=O)(=O)CC(=O)C=CC1CO1 + hydrogen atom, [H] | 104.6
C-C: [CH]=CC(=O)CS(C)(=O)=O + [CH]1CO1 | 108.8
C-H: CS(=O)(=O)CC(=O)C=[C]C1CO1 + hydrogen atom, [H] | 109.1
C-H: CS(=O)(=O)CC(=O)[C]=CC1CO1 + hydrogen atom, [H] | 110.4

CC(C)(C)CC=Cc1cccc(C(N)=O)c1:

C-C: tert-butyl radical, C[C](C)C + [CH2]C=Cc1cccc(C(N)=O)c1 | 68.2
C-H: CC(C)(C)[CH]C=Cc1cccc(C(N)=O)c1 + hydrogen atom, [H] | 80.9
C-C: methyl radical, [CH3] + C[C](C)CC=Cc1cccc(C(N)=O)c1 | 87.5
C-N: CC(C)(C)CC=Cc1cccc([C]=O)c1 + amino radical, [NH2] | 98.0
C-C: CC(C)(C)CC=Cc1c[c]ccc1 + N[C]=O | 100.6
C-C: [CH2]C(C)(C)C + [CH]=Cc1cccc(C(N)=O)c1 | 101.8
C-H: [CH2]C(C)(C)CC=Cc1cccc(C(N)=O)c1 + hydrogen atom, [H] | 102.6
C-H: CC(C)(C)CC=[C]c1cccc(C(N)=O)c1 + hydrogen atom, [H] | 104.2
C-H: CC(C)(C)C[C]=Cc1cccc(C(N)=O)c1 + hydrogen atom, [H] | 107.4
N-H: CC(C)(C)CC=Cc1cccc(C([NH])=O)c1 + hydrogen atom, [H] | 110.4
C-H: CC(C)(C)CC=Cc1[c]c(C(N)=O)ccc1 + hydrogen atom, [H] | 110.4
C-H: CC(C)(C)CC=Cc1cc[c]c(C(N)=O)c1 + hydrogen atom, [H] | 111.1
C-H: CC(C)(C)CC=Cc1c[c]cc(C(N)=O)c1 + hydrogen atom, [H] | 112.8
C-H: CC(C)(C)CC=Cc1[c]ccc(C(N)=O)c1 + hydrogen atom, [H] | 113.1
C-C: [CH]=CCC(C)(C)C + NC(=O)c1c[c]ccc1 | 117.3

NCC=CON=O:

N-O: NCC=C[O] + [N]=O | 16.2
C-N: amino radical, [NH2] + [CH2]C=CON=O | 69.5
C-O: [CH]=CCN + [O]N=O | 72.1
C-H: N[CH]C=CON=O + hydrogen atom, [H] | 75.6
C-C: [CH2]N + [CH]=CON=O | 96.1
N-H: [NH]CC=CON=O + hydrogen atom, [H] | 100.1
C-H: NC[C]=CON=O + hydrogen atom, [H] | 110.8

CC1CCCC(S)O1:

C-S: CC1CCC[CH]O1 + sulfanyl radical, [SH] | 72.7
S-H: CC1CCCC([S])O1 + hydrogen atom, [H] | 87.5
C-C: methyl radical, [CH3] + SC1CCC[CH]O1 | 89.6
C-H: CC1CCC[C](S)O1 + hydrogen atom, [H] | 92.6
C-H: C[C]1CCCC(S)O1 + hydrogen atom, [H] | 95.7
C-H: CC1CC[CH]C(S)O1 + hydrogen atom, [H] | 98.8
C-H: CC1C[CH]CC(S)O1 + hydrogen atom, [H] | 99.1
C-H: CC1[CH]CCC(S)O1 + hydrogen atom, [H] | 100.5
C-H: [CH2]C1CCCC(S)O1 + hydrogen atom, [H] | 102.9

COC(=O)CC(C)CSC:

C-S: COC(=O)CC(C)C[S] + methyl radical, [CH3] | 72.9
C-S: [CH2]C(C)CC(=O)OC + C[S] | 73.7
C-C: C[CH]CC(=O)OC + [CH2]SC | 81.4
C-C: [CH2]C(=O)OC + C[CH]CSC | 84.0
C-O: methyl radical, [CH3] + CSCC(C)CC([O])=O | 87.4
C-C: COC(=O)C[CH]CSC + methyl radical, [CH3] | 87.5
C-H: COC(=O)CC(C)[CH]SC + hydrogen atom, [H] | 93.4
C-H: [CH2]SCC(C)CC(=O)OC + hydrogen atom, [H] | 94.1
C-C: CO[C]=O + [CH2]C(C)CSC | 94.8
C-H: COC(=O)[CH]C(C)CSC + hydrogen atom, [H] | 94.8
C-H: COC(=O)C[C](C)CSC + hydrogen atom, [H] | 97.4
C-H: [CH2]OC(=O)CC(C)CSC + hydrogen atom, [H] | 98.8
C-O: methoxy radical, C[O] + CSCC(C)C[C]=O | 100.7
C-H: [CH2]C(CSC)CC(=O)OC + hydrogen atom, [H] | 101.9

CS(=O)(=O)CS:

C-S: C[S](=O)=O + [CH2]S | 65.2
C-S: methyl radical, [CH3] + O=[S](=O)CS | 73.2
C-S: [CH2]S(C)(=O)=O + sulfanyl radical, [SH] | 77.1
S-H: CS(=O)(=O)C[S] + hydrogen atom, [H] | 89.1
C-H: CS(=O)(=O)[CH]S + hydrogen atom, [H] | 92.1
C-H: [CH2]S(=O)(=O)CS + hydrogen atom, [H] | 104.7